Geometry, computed (gas phase, Å, at the energy minimum):

C[C@@H]1CCCC[C@H](OCOC[C@@H]2CS[C@@H]3C[C@]3(CO)C2)C1, C17H30O3S

51
C17H30O3S
C 2.6847 -0.6546 -1.9894
C 2.8681 -0.1960 -0.5459
C 3.9752 -1.0195 0.1161
C 4.4694 -0.5295 1.4729
C 3.3936 -0.2943 2.5312
C 2.5179 0.9197 2.2238
C 1.3011 0.6417 1.3474
O 0.2404 0.0547 2.1220
C -0.5010 0.9689 2.8713
O -1.3261 1.8029 2.1059
C -2.4425 1.1495 1.5202
C -2.1846 0.6795 0.0959
C -1.7895 1.8553 -0.7816
S -1.1393 1.3400 -2.3871
C -2.2927 0.0538 -2.8236
C -3.7624 0.2813 -3.0292
C -3.2926 -0.5463 -1.8600
C -3.4677 -2.0368 -1.9724
O -2.5257 -2.7483 -1.1862
C -3.4369 0.0009 -0.4470
C 1.5372 -0.3325 0.2025
H 3.6131 -0.5666 -2.5539
H 2.3765 -1.7023 -2.0151
H 1.9162 -0.0662 -2.4903
H 3.1683 0.8581 -0.5617
H 3.6077 -2.0465 0.2149
H 4.8323 -1.0651 -0.5611
H 5.0169 0.4083 1.3353
H 5.1943 -1.2529 1.8526
H 3.8917 -0.1335 3.4883
H 2.7696 -1.1829 2.6558
H 3.1287 1.6855 1.7387
H 2.1627 1.3701 3.1520
H 0.9389 1.5926 0.9438
H -1.1016 0.3643 3.5540
H 0.1429 1.6485 3.4314
H -3.2588 1.8761 1.5247
H -2.7412 0.2969 2.1391
H -1.3660 -0.0412 0.1179
H -0.9818 2.4239 -0.3228
H -2.6393 2.5296 -0.9152
H -1.8201 -0.6460 -3.5023
H -4.1423 1.2678 -2.8019
H -4.2412 -0.2157 -3.8619
H -4.4471 -2.3309 -1.5936
H -3.4083 -2.3377 -3.0240
H -1.6489 -2.4455 -1.4360
H -4.2677 0.7121 -0.4079
H -3.6956 -0.8326 0.2088
H 1.4594 -1.3449 0.6080
H 0.7140 -0.2141 -0.5043

Rotational constants (GHz): 0.407, 0.176, 0.150

CC[C@@H](C)CCc1ccccc1, C12H18

30
C12H18
C -2.9674 -1.0808 -0.6956
C -1.6613 -1.4676 -0.0137
C -1.0746 -0.3729 0.8767
C -2.0380 0.0293 1.9881
C 0.2544 -0.8061 1.4960
C 1.3856 -1.0816 0.4989
C 1.7138 0.1203 -0.3457
C 2.3458 1.2281 0.2229
C 2.6198 2.3611 -0.5329
C 2.2632 2.4067 -1.8775
C 1.6377 1.3096 -2.4568
C 1.3670 0.1768 -1.6943
H -2.8499 -0.1500 -1.2524
H -3.2836 -1.8514 -1.3973
H -3.7732 -0.9396 0.0226
H -0.9340 -1.7295 -0.7843
H -1.8099 -2.3695 0.5891
H -0.8874 0.5059 0.2497
H -2.9712 0.4308 1.5975
H -1.5902 0.7917 2.6260
H -2.2783 -0.8319 2.6161
H 0.0854 -1.7026 2.1007
H 0.5862 -0.0248 2.1852
H 1.1259 -1.9204 -0.1474
H 2.2734 -1.3828 1.0585
H 2.6287 1.1997 1.2680
H 3.1129 3.2071 -0.0745
H 2.4760 3.2868 -2.4676
H 1.3606 1.3329 -3.5017
H 0.8826 -0.6756 -2.1542

Rotational constants (GHz): 1.517, 0.534, 0.479

CSCC(=O)/N=C/CN, C5H10N2OS

19
C5H10N2OS
C -1.3852 -0.3393 -2.8837
S -1.1453 -1.4887 -1.5165
C -1.9122 -0.5266 -0.1881
C -1.0442 0.6713 0.0972
O -1.2393 1.7553 -0.4035
N -0.0041 0.4276 1.0052
C 1.1840 0.3386 0.5687
C 2.3497 0.1188 1.4895
N 2.0544 0.0486 2.9035
H -0.9351 -0.8025 -3.7583
H -0.9021 0.6141 -2.6851
H -2.4459 -0.1813 -3.0646
H -2.9062 -0.2030 -0.4884
H -1.9696 -1.1858 0.6746
H 1.4054 0.4203 -0.4990
H 3.0668 0.9235 1.3083
H 2.8551 -0.7979 1.1764
H 1.3862 -0.6921 3.0721
H 1.5876 0.8991 3.1917

Rotational constants (GHz): 2.482, 0.702, 0.641